Effects of one substituent, calculated (isolated molecules, 298.15 K, from a machine-learned potential, ±2 kJ/mol):

Bond dissociation enthalpy:

| substituent | molecule | product | bond dissociation enthalpy (kJ/mol) |
| --- | --- | --- | --- |
| tert-butyl | CN(C)CC(=O)Nc1cccc(C(C)(C)C)c1 | CN(C)CC(=O)Nc1c[c]cc(C(C)(C)C)c1 + [H] | 470.3 |
| cyclopropyl | CN(C)CC(=O)Nc1cccc(C2CC2)c1 | CN(C)CC(=O)Nc1c[c]cc(C2CC2)c1 + [H] | 470.4 |
| methoxycarbonyl | COC(=O)c1cccc(NC(=O)CN(C)C)c1 | COC(=O)c1c[c]cc(NC(=O)CN(C)C)c1 + [H] | 470.6 |
| methyl | Cc1cccc(NC(=O)CN(C)C)c1 | Cc1c[c]cc(NC(=O)CN(C)C)c1 + [H] | 470.9 |
| amino | CN(C)CC(=O)Nc1cccc(N)c1 | CN(C)CC(=O)Nc1c[c]cc(N)c1 + [H] | 471.0 |
| methylthio | CSc1cccc(NC(=O)CN(C)C)c1 | CSc1c[c]cc(NC(=O)CN(C)C)c1 + [H] | 471.4 |
| acetamido | CC(=O)Nc1cccc(NC(=O)CN(C)C)c1 | CC(=O)Nc1c[c]cc(NC(=O)CN(C)C)c1 + [H] | 471.6 |
| acetyl | CC(=O)c1cccc(NC(=O)CN(C)C)c1 | CC(=O)c1c[c]cc(NC(=O)CN(C)C)c1 + [H] | 471.7 |
| chloro | CN(C)CC(=O)Nc1cccc(Cl)c1 | CN(C)CC(=O)Nc1c[c]cc(Cl)c1 + [H] | 471.7 |
| ethynyl | C#Cc1cccc(NC(=O)CN(C)C)c1 | C#Cc1c[c]cc(NC(=O)CN(C)C)c1 + [H] | 471.9 |
| carboxy | CN(C)CC(=O)Nc1cccc(C(=O)O)c1 | CN(C)CC(=O)Nc1c[c]cc(C(=O)O)c1 + [H] | 472.4 |
| fluoro | CN(C)CC(=O)Nc1cccc(F)c1 | CN(C)CC(=O)Nc1c[c]cc(F)c1 + [H] | 473.2 |

| substituent | molecule | product | bond dissociation enthalpy (kJ/mol) |
| --- | --- | --- | --- |
| tert-butyl | CC(C)(C)c1ccc(O)o1 | CC(C)(C)c1[c]cc(O)o1 + [H] | 499.3 |
| cyclopropyl | Oc1ccc(C2CC2)o1 | Oc1c[c]c(C2CC2)o1 + [H] | 500.0 |
| acetyl | CC(=O)c1ccc(O)o1 | CC(=O)c1[c]cc(O)o1 + [H] | 500.4 |
| benzyl | Oc1ccc(Cc2ccccc2)o1 | Oc1c[c]c(Cc2ccccc2)o1 + [H] | 500.8 |
| vinyl | C=Cc1ccc(O)o1 | C=Cc1[c]cc(O)o1 + [H] | 500.9 |
| formyl | O=Cc1ccc(O)o1 | O=Cc1[c]cc(O)o1 + [H] | 502.0 |
| ethynyl | C#Cc1ccc(O)o1 | C#Cc1[c]cc(O)o1 + [H] | 502.9 |
| carboxy | O=C(O)c1ccc(O)o1 | O=C(O)c1[c]cc(O)o1 + [H] | 504.3 |
| cyano | N#Cc1ccc(O)o1 | N#Cc1[c]cc(O)o1 + [H] | 505.1 |
| bromo | Oc1ccc(Br)o1 | Oc1c[c]c(Br)o1 + [H] | 505.5 |
| trifluoromethyl | Oc1ccc(C(F)(F)F)o1 | Oc1c[c]c(C(F)(F)F)o1 + [H] | 505.9 |
| nitro | O=[N+]([O-])c1ccc(O)o1 | O=[N+]([O-])c1[c]cc(O)o1 + [H] | 510.2 |

Deprotonation enthalpy:

| substituent | molecule | product | deprotonation enthalpy (kJ/mol) |
| --- | --- | --- | --- |
| carboxy | O=C(O)CNC(=O)NCO | O=C(O)CNC(=O)[N-]CO | 1406.4 |
| carbamoyl | NC(=O)CNC(=O)NCO | NC(=O)CNC(=O)[N-]CO | 1441.1 |
| hydroxymethyl | O=C(NCO)NCCO | O=C([N-]CO)NCCO | 1447.8 |
| mercapto | O=C(NCO)NCS | O=C([N-]CO)NCS | 1457.3 |
| formyl | O=CCNC(=O)NCO | O=CCNC(=O)[N-]CO | 1459.1 |
| ethynyl | C#CCNC(=O)NCO | C#CCNC(=O)[N-]CO | 1470.6 |
| amino | NCNC(=O)NCO | NCNC(=O)[N-]CO | 1472.4 |
| aminomethyl | NCCNC(=O)NCO | NCCNC(=O)[N-]CO | 1475.9 |
| vinyl | C=CCNC(=O)NCO | C=CCNC(=O)[N-]CO | 1476.8 |
| tert-butyl | CC(C)(C)CNC(=O)NCO | CC(C)(C)CNC(=O)[N-]CO | 1481.9 |
| H | CNC(=O)NCO | CNC(=O)[N-]CO | 1488.6 |
| dimethylamino | CN(C)CNC(=O)NCO | CN(C)CNC(=O)[N-]CO | 1489.2 |